**Calculated acidities (gas phase, 298.15 K, from a machine-learned potential, ±1.9 kJ/mol)**

CC(N)(C#N)CC#N:

{"ion_formed": "CC(N)(C#N)[CH-]C#N", "atom": "C", "deprotonation_enthalpy_kj_per_mol": 1491}
{"ion_formed": "CC([NH-])(C#N)CC#N", "atom": "N", "deprotonation_enthalpy_kj_per_mol": 1524}

CCCOc1cccc(S(C)(=O)=O)c1:

{"ion_formed": "[CH2-]S(=O)(=O)c1cccc(OCCC)c1", "atom": "C", "deprotonation_enthalpy_kj_per_mol": 1520}

COC1CCN1:

{"ion_formed": "COC1CC[N-]1", "atom": "N", "deprotonation_enthalpy_kj_per_mol": 1611}